Computed bonds broken and formed (gas phase, 298.15 K, bond dissociation enthalpies in kcal/mol, machine-learned potential, ±0.5 kcal/mol):

NCc1nccc(F)n1 + Cl → NCc1nc(F)cc(Cl)n1 + [H][H]; broken C-H in NCc1nccc(F)n1 107.7, Cl-H in Cl 103.0; formed C-Cl in NCc1nc(F)cc(Cl)n1 92.7, H-H in [H][H] 104.1; ΔH 210.7 - 196.8 = 13.9 kcal/mol

CC(C)(C)NC(=O)O + Cl → O=C(O)NCl + CC(C)C; broken N-C in CC(C)(C)NC(=O)O 96.1, Cl-H in Cl 103.0; formed N-Cl in O=C(O)NCl 63.0, C-H in CC(C)C 96.8; ΔH 199.1 - 159.8 = 39.3 kcal/mol

CCN(O)c1nnsn1 + Cl → CCCl + ONc1nnsn1; broken C-N in CCN(O)c1nnsn1 67.3, Cl-H in Cl 103.0; formed C-Cl in CCCl 84.7, N-H in ONc1nnsn1 80.7; ΔH 170.3 - 165.4 = 4.9 kcal/mol